Bonds broken and formed, calculated (gas phase, 298.15 K, bond dissociation enthalpies in kcal/mol, ±0.6 kcal/mol)

BrC1CCCCNC1 + CCl (chloromethane) → C (methane) + ClC1CCNCC(Br)C1: ΔH -6.6 kcal/mol
  broken: H-C in BrC1CCCCNC1 96.8, C-Cl in CCl (chloromethane) 83.6
  formed: H-C in C (methane) 104.7, C-Cl in ClC1CCNCC(Br)C1 82.3

CCc1cccc(C(=O)NCCO)c1 + BrBr (bromine) → O=C(NCCO)c1cccc(CCBr)c1 + Br (hydrogen bromide): ΔH -10.5 kcal/mol
  broken: C-H in CCc1cccc(C(=O)NCCO)c1 101.9, Br-Br in BrBr (bromine) 46.0
  formed: C-Br in O=C(NCCO)c1cccc(CCBr)c1 71.2, H-Br in Br (hydrogen bromide) 87.2